## Enthalpies of isomers, calculated (isolated molecules, 298.15 K, machine-learned potential, ±0.5 kcal/mol)

### C7H8N2O3S

isomer	relative enthalpy (kcal/mol)
CS(=O)(=O)/C(=N/O)c1ccncc1	71.9
CS(=O)(=O)c1cnccc1/C=N/O	68.2
CS(=O)(=O)c1ccc(/C=N/O)nc1	64.6
NS(=O)(=O)c1cccc(/C=N/O)c1	55.5
CC(=O)c1ccc(S(C)(=O)=O)nn1	53.7
CS(=O)(=O)CC(=O)c1cncnc1	33.8
N[C@H]1Oc2ncsc2C[C@H]1C(=O)O	6.3
NC(=O)NS(=O)(=O)c1ccccc1	3.1
COC(=O)c1nc(NC(C)=O)cs1	3.0
CC(=O)Nc1csc(OC(C)=O)n1	2.4
COC(=O)c1csc(NC(C)=O)n1	1.5
CC(=O)Nc1nc(OC(C)=O)cs1	0.0

### C6H11ClO2

isomer	relative enthalpy (kcal/mol)
COCC[C@H](Cl)C(C)=O	32.1
CC(=O)C[C@H](Cl)CCO	20.0
CCC[C@H](Cl)C(=O)OC	15.0
CC(C)[C@H](Cl)CC(=O)O	0.0